**Enthalpies of homolysis of C=NC[Si](C)(C)C, computed (gas phase, 298.15 K, from a machine-learned potential, ±1.8 kJ/mol)**

bond	radicals formed	enthalpy of homolysis (kJ/mol)
C-H	[CH2][Si](C)(C)CN=C + [H] (hydrogen atom)	423.2
C-H	[CH]=NC[Si](C)(C)C + [H] (hydrogen atom)	405.9
C-Si	C=NC[Si](C)C + [CH3] (methyl radical)	387.8
C-H	C=N[CH][Si](C)(C)C + [H] (hydrogen atom)	365.5
C-Si	[CH2]N=C + C[Si](C)C	325.7
C-N	C=[N] + [CH2][Si](C)(C)C	294.6